Computed positions (Å) and forces (eV/Å, ±0.009), a distorted molecule. Atoms in the order of the SMILES, hydrogens last

CO[C@@H]1C(=O)NC(=O)[C@@H]1c1ccncc1

Energy above the relaxed shape: 2.403 eV

atom x y z Fx Fy Fz
C1 -0.441 0.223 -2.874 -0.432 4.566 -1.303
O2 -0.004 -0.008 -1.594 0.180 -0.589 0.917
C3 0.289 1.140 -0.877 -1.969 0.106 2.687
C4 1.579 1.680 -1.248 4.999 -0.204 -0.504
O5 1.914 2.315 -2.210 -0.898 0.814 -0.820
N6 2.614 1.171 -0.396 -6.607 -0.891 1.458
C7 1.994 0.485 0.707 3.164 -0.189 -0.253
O8 2.662 -0.084 1.545 -0.935 0.178 -0.286
C9 0.523 0.671 0.621 -1.009 4.200 0.619
C10 -0.421 -0.340 1.158 2.563 -1.178 -2.030
C11 -0.146 -1.750 0.843 3.824 4.240 -1.469
C12 -0.922 -2.644 1.340 -0.817 -4.303 0.148
N13 -1.987 -2.372 2.070 -1.301 -3.856 0.754
C14 -2.313 -1.216 2.314 -1.434 7.564 0.861
C15 -1.506 0.022 1.811 -2.763 -5.269 1.844
H16 -0.716 -0.668 -3.343 -0.015 -1.355 -0.669
H17 -1.369 0.911 -2.837 1.045 -1.041 -0.085
H18 0.329 0.878 -3.447 -1.106 -1.493 0.516
H19 -0.474 1.980 -0.887 0.360 -1.226 -0.442
H20 3.549 1.294 -0.532 2.751 0.382 -0.366
H21 0.352 1.734 1.279 0.487 -2.710 -1.584
H22 0.810 -2.010 0.303 -1.380 0.391 0.566
H23 -0.754 -3.709 1.169 0.096 0.274 0.020
H24 -3.256 -0.956 2.936 1.571 -0.702 -0.993
H25 -1.848 0.937 2.116 -0.373 2.289 0.413